Reaction energies, computed (gas phase, 298.15 K, ±0.6 to 1.2 kcal/mol)

reaction: type, reaction enthalpy (kcal/mol), Gibbs energy of reaction (kcal/mol)
NNc1cocn1 + O[N+](=O)[O-] (nitric acid) -> NNc1coc([N+](=O)[O-])n1 + O (water): nitration of the aromatic ring with nitric acid, -20.0, -18.9
NNc1cocn1 + ClCl (chlorine) -> NNc1ncoc1Cl + Cl (hydrogen chloride): chlorination of the aromatic ring, -24.3, -24.5
NNc1cocn1 + O[N+](=O)[O-] (nitric acid) -> NNc1ncoc1[N+](=O)[O-] + O (water): nitration of the aromatic ring with nitric acid, -28.1, -27.1
NNc1cocn1 + ClCl (chlorine) -> NNc1coc(Cl)n1 + Cl (hydrogen chloride): chlorination of the aromatic ring, -25.9, -25.5
NNc1conn1 + ClCl (chlorine) -> NNc1nnoc1Cl + Cl (hydrogen chloride): chlorination of the aromatic ring, -23.7, -23.6
NNc1conn1 + O[N+](=O)[O-] (nitric acid) -> NNc1nnoc1[N+](=O)[O-] + O (water): nitration of the aromatic ring with nitric acid, -22.1, -20.9
NNc1csc(Cl)c1 + O[N+](=O)[O-] (nitric acid) -> NNc1cc(Cl)sc1[N+](=O)[O-] + O (water): nitration of the aromatic ring with nitric acid, -31.8, -30.4
NNc1csc(Cl)c1 + O[N+](=O)[O-] (nitric acid) -> NNc1csc(Cl)c1[N+](=O)[O-] + O (water): nitration of the aromatic ring with nitric acid, -25.7, -24.1
NNc1csc(Cl)c1 + ClCl (chlorine) -> NNc1cc(Cl)sc1Cl + Cl (hydrogen chloride): chlorination of the aromatic ring, -24.7, -24.6
NNc1csc(Cl)c1 + ClCl (chlorine) -> NNc1csc(Cl)c1Cl + Cl (hydrogen chloride): chlorination of the aromatic ring, -27.8, -27.3
NNc1n[nH]c2c(F)cncc12 + ClCl (chlorine) -> NNc1n[nH]c2c(F)cnc(Cl)c12 + Cl (hydrogen chloride): chlorination of the aromatic ring, -31.4, -30.8
NNc1n[nH]c2c(F)cncc12 + ClCl (chlorine) -> NNc1n[nH]c2c(F)c(Cl)ncc12 + Cl (hydrogen chloride): chlorination of the aromatic ring, -28.2, -27.6
NNc1n[nH]c2c(F)cncc12 + O[N+](=O)[O-] (nitric acid) -> NNc1n[nH]c2c(F)cnc([N+](=O)[O-])c12 + O (water): nitration of the aromatic ring with nitric acid, -28.6, -26.9
NNc1n[nH]c2c(F)cncc12 + O[N+](=O)[O-] (nitric acid) -> NNc1n[nH]c2c(F)c([N+](=O)[O-])ncc12 + O (water): nitration of the aromatic ring with nitric acid, -22.9, -21.7
NNc1nc(Cl)co1 + O[N+](=O)[O-] (nitric acid) -> NNc1nc(Cl)c([N+](=O)[O-])o1 + O (water): nitration of the aromatic ring with nitric acid, -22.1, -20.9
NNc1nc(Cl)co1 + ClCl (chlorine) -> NNc1nc(Cl)c(Cl)o1 + Cl (hydrogen chloride): chlorination of the aromatic ring, -24.6, -24.2
NNc1nc2c(c(B(O)O)n1)SCC(F)(F)C2 + ClCl (chlorine) -> NNc1nc2c(c(B(O)O)n1)SC(Cl)C(F)(F)C2 + Cl (hydrogen chloride): chlorination of a saturated carbon, -23.9, -23.0
NNc1nc2c(c(B(O)O)n1)SCC(F)(F)C2 + ClCl (chlorine) -> NNc1nc(B(O)O)c2c(n1)C(Cl)C(F)(F)CS2 + Cl (hydrogen chloride): chlorination of a saturated carbon, -22.5, -21.5
NNc1nc2c(c(B(O)O)n1)SCC(F)(F)C2 + OO (hydrogen peroxide) -> NNc1nc2c(c(B(O)O)n1)S(=O)CC(F)(F)C2 + O (water): oxidation of the sulfur atom with hydrogen peroxide, -47.5, -46.1
NNc1nc[nH]c1N + O[N+](=O)[O-] (nitric acid) -> NNc1nc([N+](=O)[O-])[nH]c1N + O (water): nitration of the aromatic ring with nitric acid, -28.9, -27.0
NNc1nc[nH]c1N + ClCl (chlorine) -> NNc1nc(Cl)[nH]c1N + Cl (hydrogen chloride): chlorination of the aromatic ring, -27.6, -27.1
NNc1nc[nH]c1NC(=O)C(N)(c1[nH]nnc1Cl)S(N)(=O)=O + O[N+](=O)[O-] (nitric acid) -> NNc1nc([N+](=O)[O-])[nH]c1NC(=O)C(N)(c1[nH]nnc1Cl)S(N)(=O)=O + O (water): nitration of the aromatic ring with nitric acid, -25.5, -24.4
NNc1nc[nH]c1NC(=O)C(N)(c1[nH]nnc1Cl)S(N)(=O)=O + C (methane) -> CC(N)(c1[nH]nnc1Cl)S(N)(=O)=O + NNc1nc[nH]c1NC=O: exchange of groups with methane, 7.1, 3.2
NNc1nc[nH]c1NC(=O)C(N)(c1[nH]nnc1Cl)S(N)(=O)=O + ClCl (chlorine) -> NNc1nc(Cl)[nH]c1NC(=O)C(N)(c1[nH]nnc1Cl)S(N)(=O)=O + Cl (hydrogen chloride): chlorination of the aromatic ring, -25.2, -25.3
NNc1nc[nH]c1NC(=O)C(N)(c1[nH]nnc1Cl)S(N)(=O)=O + O (water) -> NC(C(=O)O)(c1[nH]nnc1Cl)S(N)(=O)=O + NNc1nc[nH]c1N: hydrolysis of the C(=O)-N bond, 13.5, 9.8